Calculated heats of reaction (gas phase, 298.15 K, machine-learned potential, ±0.9 kcal/mol):

| reaction | type | heat of reaction (kcal/mol) |
| --- | --- | --- |
| CC(=O)Nc1ccc(CN)c(C#N)c1 + chlorine (ClCl) -> CC(=O)Nc1cc(Cl)c(CN)c(C#N)c1 + hydrogen chloride (Cl) | chlorination of the aromatic ring | -28.1 |
| CC(=O)Nc1ccc(CN)c(C#N)c1 + methane (C) -> ethane (CC) + N#Cc1cc(NC=O)ccc1CN | exchange of groups with methane | 9.0 |
| CC(=O)Nc1ccc(CN)c(C#N)c1 + chlorine (ClCl) -> CC(=O)Nc1ccc(C(N)Cl)c(C#N)c1 + hydrogen chloride (Cl) | chlorination of a saturated carbon | -32.2 |
| CC(=O)Nc1ccc(CN)c(C#N)c1 + nitric acid (O[N+](=O)[O-]) -> CC(=O)Nc1cc(C#N)c(CN)c([N+](=O)[O-])c1 + water (O) | nitration of the aromatic ring with nitric acid | -25.6 |
| CC(=O)Nc1ccc(N(C)C)cc1NC(C)=O + chlorine (ClCl) -> CC(=O)Nc1ccc(N(C)C)c(Cl)c1NC(C)=O + hydrogen chloride (Cl) | chlorination of the aromatic ring | -26.7 |
| CC(=O)Nc1ccc(N(C)C)cc1NC(C)=O + methane (C) -> ethane (CC) + CC(=O)Nc1ccc(N(C)C)cc1NC=O | exchange of groups with methane | 8.9 |
| CC(=O)Nc1ccc(N(C)C)cc1NC(C)=O + chlorine (ClCl) -> CC(=O)Nc1ccc(N(C)CCl)cc1NC(C)=O + hydrogen chloride (Cl) | chlorination of a saturated carbon | -33.1 |
| CC(=O)Nc1ccc(N(C)C)cc1NC(C)=O + nitric acid (O[N+](=O)[O-]) -> CC(=O)Nc1ccc(N(C)C)c([N+](=O)[O-])c1NC(C)=O + water (O) | nitration of the aromatic ring with nitric acid | -24.4 |
| CC(=O)Nc1ccc(OC(C)=O)c(N)c1 + chlorine (ClCl) -> CC(=O)Nc1cc(N)c(OC(C)=O)c(Cl)c1 + hydrogen chloride (Cl) | chlorination of the aromatic ring | -28.5 |
| CC(=O)Nc1ccc(OC(C)=O)c(N)c1 + nitric acid (O[N+](=O)[O-]) -> CC(=O)Nc1cc(N)c(OC(C)=O)cc1[N+](=O)[O-] + water (O) | nitration of the aromatic ring with nitric acid | -32.8 |
| CC(=O)Nc1ccc(OC(C)=O)c(N)c1 + chlorine (ClCl) -> CC(=O)Nc1cc(N)c(OC(C)=O)cc1Cl + hydrogen chloride (Cl) | chlorination of the aromatic ring | -30.1 |
| CC(=O)Nc1ccc(OC(C)=O)c(N)c1 + water (O) -> CC(=O)Nc1ccc(O)c(N)c1 + acetic acid (CC(=O)O) | hydrolysis of the C(=O)-O bond | -1.2 |